## Calculated isomers of C14H23N5OS (isolated molecules, 298.15 K, ±1.3 kJ/mol)

isomer,enthalpy above the lowest of these (kJ/mol)
CC(C)(C)[C@@]1(C(=O)Nc2cnnnc2)CNCCC[C@@H]1S,7
CC(C)(C)[C@@]1(C(=O)Nc2cnnnc2)CNCCC[C@H]1S,0